# Bond dissociation enthalpies of CC(=O)CNC(=O)CNC(C)=O (computed, gas phase, 298.15 K, some bonds left out, from a machine-learned potential, ±0.5 kcal/mol)

bond,radicals formed,bond dissociation enthalpy (kcal/mol)
N-H,CC(=O)C[N]C(=O)CNC(C)=O + [H] (hydrogen atom),110.5
N-H,CC(=O)CNC(=O)C[N]C(C)=O + [H] (hydrogen atom),110.1
C-N,CC(=O)C[NH] + CC(=O)NC[C]=O,101.2
C-H,[CH2]C(=O)NCC(=O)NCC(C)=O + [H] (hydrogen atom),99.0
C-H,[CH2]C(=O)CNC(=O)CNC(C)=O + [H] (hydrogen atom),97.2
C-N,CC(=O)CNC(=O)C[NH] + C[C]=O (acetyl radical),97.0
C-N,[CH2]C(=O)NCC(C)=O + CC([NH])=O,94.1
C-N,[CH2]C(C)=O + CC(=O)NCC([NH])=O,93.7
C-C,CC(=O)CNC(=O)CN[C]=O + [CH3] (methyl radical),89.9
C-C,[CH3] (methyl radical) + CC(=O)NCC(=O)NC[C]=O,86.0
C-H,CC(=O)CNC(=O)[CH]NC(C)=O + [H] (hydrogen atom),85.4
C-C,CC(=O)CN[C]=O + [CH2]NC(C)=O,84.2
C-C,C[C]=O (acetyl radical) + [CH2]NC(=O)CNC(C)=O,78.0